# Calculated bond lengths and angles (isolated molecules, atoms numbered as in the SMILES, hydrogens last)

## C=C[C@@H](C(F)F)N(C)c1ccnnc1

bond,length (Å)
C1=C2,1.330
C2-C3,1.508
C3-C4,1.526
C4-F5,1.354
C4-F6,1.357
C3-N7,1.446
N7-C8,1.448
N7-C9,1.373
C9:C10,1.390
C10:C11,1.390
C11:N12,1.329
N12:N13,1.336
N13:C14,1.322
C14:C9,1.413

angle,value (degrees)
C1-C2-C3,123.6
C2-C3-C4,110.4
C2-C3-N7,113.8
C4-C3-N7,110.9
C3-C4-F5,109.7
C3-C4-F6,108.6
F5-C4-F6,107.6
C3-N7-C8,118.0
C3-N7-C9,121.2
C8-N7-C9,119.3
N7-C9-C10,123.0
N7-C9-C14,122.2
C10-C9-C14,114.7
C9-C10-C11,117.6

## C[C@@H]1[C@@H](O)[C@@](CO)(C(=O)C=O)N[C@@]2(C(C)(C)C)CC[C@]12C=O

bond,length (Å)
C1-C2,1.520
C2-C3,1.549
C3-O4,1.413
C3-C5,1.566
C5-C6,1.569
C6-O7,1.406
C5-C8,1.525
C8=O9,1.215
C8-C10,1.529
C10=O11,1.209
C5-N12,1.473
N12-C13,1.455
C13-C14,1.599
C14-C15,1.544
C14-C16,1.536
C14-C17,1.533
C13-C18,1.576
C18-C19,1.554
C19-C20,1.561
C20-C21,1.538
C21=O22,1.205
C20-C2,1.523
C20-C13,1.555

angle,value (degrees)
C1-C2-C3,111.7
C1-C2-C20,117.1
C3-C2-C20,105.6
C2-C3-O4,112.1
C2-C3-C5,116.1
O4-C3-C5,111.0
C3-C5-C6,106.1
C3-C5-C8,111.3
C3-C5-N12,115.7
C6-C5-C8,105.9
C6-C5-N12,109.8
C8-C5-N12,107.6
C5-C6-O7,113.6
C5-C8-O9,125.7

## C[C@@H]1[C@@H](O)[C@@](CO)(C(=O)C=O)N[C@]2(C(C)(C)C)CC[C@@]12C=O

bond,length (Å)
C1-C2,1.524
C2-C3,1.555
C3-O4,1.420
C3-C5,1.597
C5-C6,1.555
C6-O7,1.414
C5-C8,1.539
C8=O9,1.209
C8-C10,1.535
C10=O11,1.206
C5-N12,1.489
N12-C13,1.463
C13-C14,1.591
C14-C15,1.541
C14-C16,1.535
C14-C17,1.535
C13-C18,1.567
C18-C19,1.555
C19-C20,1.563
C20-C21,1.523
C21=O22,1.209
C20-C2,1.509
C20-C13,1.550

angle,value (degrees)
C1-C2-C3,111.6
C1-C2-C20,119.0
C3-C2-C20,105.6
C2-C3-O4,105.9
C2-C3-C5,118.1
O4-C3-C5,111.9
C3-C5-C6,109.2
C3-C5-C8,111.5
C3-C5-N12,119.2
C6-C5-C8,100.6
C6-C5-N12,106.9
C8-C5-N12,107.6
C5-C6-O7,110.0
C5-C8-O9,123.6

## C[C@@H]1[C@@H](O)[C@](CO)(C(=O)C=O)N[C@@]2(C(C)(C)C)CC[C@]12C=O

bond,length (Å)
C1-C2,1.522
C2-C3,1.566
C3-O4,1.425
C3-C5,1.597
C5-C6,1.552
C6-O7,1.413
C5-C8,1.547
C8=O9,1.208
C8-C10,1.532
C10=O11,1.208
C5-N12,1.493
N12-C13,1.455
C13-C14,1.579
C14-C15,1.532
C14-C16,1.535
C14-C17,1.541
C13-C18,1.573
C18-C19,1.555
C19-C20,1.553
C20-C21,1.540
C21=O22,1.212
C20-C2,1.508
C20-C13,1.556

angle,value (degrees)
C1-C2-C3,113.7
C1-C2-C20,118.3
C3-C2-C20,106.3
C2-C3-O4,109.8
C2-C3-C5,119.8
O4-C3-C5,109.2
C3-C5-C6,112.2
C3-C5-C8,106.6
C3-C5-N12,118.0
C6-C5-C8,100.5
C6-C5-N12,104.8
C8-C5-N12,113.4
C5-C6-O7,112.2
C5-C8-O9,125.9

## COC[C@@H]1C(=O)OC[C@@H]1CCl

bond,length (Å)
C1-O2,1.412
O2-C3,1.414
C3-C4,1.517
C4-C5,1.523
C5=O6,1.195
C5-O7,1.353
O7-C8,1.433
C8-C9,1.531
C9-C10,1.510
C10-Cl11,1.789
C9-C4,1.532

angle,value (degrees)
C1-O2-C3,111.5
O2-C3-C4,108.4
C3-C4-C5,108.5
C3-C4-C9,116.5
C5-C4-C9,102.9
C4-C5-O6,127.1
C4-C5-O7,110.2
O6-C5-O7,122.7
C5-O7-C8,110.5
O7-C8-C9,105.7
C8-C9-C10,111.9
C8-C9-C4,102.4
C10-C9-C4,116.9
C9-C10-Cl11,110.9

## COC[C@@H]1C(=O)OC[C@H]1CCl

bond,length (Å)
C1-O2,1.412
O2-C3,1.410
C3-C4,1.509
C4-C5,1.519
C5=O6,1.196
C5-O7,1.352
O7-C8,1.437
C8-C9,1.527
C9-C10,1.509
C10-Cl11,1.790
C9-C4,1.526

angle,value (degrees)
C1-O2-C3,111.4
O2-C3-C4,107.9
C3-C4-C5,111.4
C3-C4-C9,116.3
C5-C4-C9,102.8
C4-C5-O6,127.4
C4-C5-O7,109.7
O6-C5-O7,122.9
C5-O7-C8,110.3
O7-C8-C9,105.6
C8-C9-C10,113.8
C8-C9-C4,101.5
C10-C9-C4,113.7
C9-C10-Cl11,110.6